Proton affinities (calculated, isolated molecules, 298.15 K, from a machine-learned potential, ±0.02 eV)

C#CCCCC(Br)CC(C)=O:

| ion formed | atom | proton affinity (eV) |
| --- | --- | --- |
| C#CCCCC(Br)CC(C)=[OH+] | O | 8.697 |

C=C(C)CCC(Br)NC(C)=O:

| ion formed | atom | proton affinity (eV) |
| --- | --- | --- |
| C=C(C)CCC(Br)NC(C)=[OH+] | O | 9.256 |

C=CC(Br)CCS(C)(=O)=O:

| ion formed | atom | proton affinity (eV) |
| --- | --- | --- |
| C=CC(Br)CCS(C)(=O)=[OH+] | O | 8.648 |

C=CCC(Br)CCOC:

| ion formed | atom | proton affinity (eV) |
| --- | --- | --- |
| C=CCC(Br)CC[OH+]C | O | 8.774 |

C=CCCC(Br)c1ccc(N)cc1:

| ion formed | atom | proton affinity (eV) |
| --- | --- | --- |
| C=CCCC(Br)c1ccc([NH3+])cc1 | N | 9.090 |

C=CCCCC(Br)CN:

| ion formed | atom | proton affinity (eV) |
| --- | --- | --- |
| C=CCCCC(Br)C[NH3+] | N | 9.664 |

C=CCCCC(Br)OC(F)(F)F:

| ion formed | atom | proton affinity (eV) |
| --- | --- | --- |
| C=CCCCC(Br)[OH+]C(F)(F)F | O | 7.585 |